**Bond dissociation enthalpies of Fc1ccc(-c2cc(-c3ccco3)n[nH]2)cc1 (computed, gas phase, 298.15 K, ±0.03 eV)**

| bond | radicals formed | bond dissociation enthalpy (eV) |
| --- | --- | --- |
| C-F | [F] + [c]1ccc(-c2cc(-c3ccco3)n[nH]2)cc1 | 5.485 |
| C-C | Fc1cc[c]cc1 + [c]1cc(-c2ccco2)n[nH]1 | 5.484 |
| C-C | Fc1ccc(-c2c[c]n[nH]2)cc1 + [c]1ccco1 | 5.745 |
| C-H | Fc1[c]cc(-c2cc(-c3ccco3)n[nH]2)cc1 + [H] | 5.002 |
| C-H | Fc1c[c]c(-c2cc(-c3ccco3)n[nH]2)cc1 + [H] | 4.867 |
| C-H | Fc1ccc(-c2[c]c(-c3ccco3)n[nH]2)cc1 + [H] | 5.259 |
| C-H | Fc1ccc(-c2cc(-c3[c]cco3)n[nH]2)cc1 + [H] | 5.237 |
| C-H | Fc1ccc(-c2cc(-c3c[c]co3)n[nH]2)cc1 + [H] | 5.197 |
| C-H | Fc1ccc(-c2cc(-c3cc[c]o3)n[nH]2)cc1 + [H] | 5.203 |
| N-H | Fc1ccc(C2=CC(c3ccco3)=N[N]2)cc1 + [H] | 4.033 |